**Molecules in contact (computed, isolated molecules, best geometry found, against the relaxed molecules far apart, from a machine-learned potential, ±0.4 kJ/mol)**

pair,binding energy (kJ/mol),closest contact
C=C=CB(O)O with methane (C),6.7,H···H 2.28 Å
ClCC1=CCC1 with ethanol (CCO),19.9,H···H 2.43 Å
hydrogen cyanide (C#N) with benzonitrile (N#Cc1ccccc1),24.5,H···N 2.16 Å
hydroxylamine (NO) with glyoxal (O=CC=O),29.4,H···O 1.98 Å